A relaxed molecule, calculated positions (Å). Atoms in the order of the SMILES, hydrogens last

## C[Si](C)(C)C[C@@](N)(C#N)[C@H]1CO1

Triple bond: C8#N9

atom x y z
C1 -0.24 -2.31 -0.25
Si2 -0.56 -0.73 -1.17
C3 0.89 -0.28 -2.25
C4 -2.09 -0.90 -2.23
C5 -0.96 0.72 0.01
C6 -0.11 1.00 1.25
N7 -0.54 2.27 1.84
C8 -0.26 -0.12 2.21
N9 -0.41 -0.94 3.02
C10 1.36 1.17 0.90
C11 2.43 0.85 1.83
O12 2.13 -0.01 0.72
H13 -0.11 -3.13 -0.96
H14 -1.06 -2.58 0.41
H15 0.67 -2.24 0.35
H16 1.82 -0.21 -1.68
H17 0.73 0.67 -2.76
H18 1.03 -1.05 -3.02
H19 -1.94 -1.67 -2.98
H20 -2.96 -1.18 -1.63
H21 -2.32 0.03 -2.75
H22 -1.99 0.58 0.33
H23 -0.94 1.63 -0.59
H24 -0.11 2.40 2.74
H25 -1.54 2.27 1.97
H26 1.52 1.95 0.16
H27 3.37 1.37 1.76
H28 2.19 0.42 2.80